Calculated conformers (isolated molecules, atoms numbered as in the SMILES, hydrogens last, ±0.1 kcal/mol)

**N#C[C@@](N)(Br)CC(F)(F)F**

{"conformer": "1", "shape": "C2-C3-N4-H11 54°; C2-C3-C6-C7 74°; C3-C6-C7-F8 -168°", "relative_energy_kcal_per_mol": 0.00}
{"conformer": "2", "shape": "C2-C3-N4-H11 55°; C2-C3-C6-C7 -177°; C3-C6-C7-F8 -167°", "relative_energy_kcal_per_mol": 0.45}
{"conformer": "3", "shape": "C2-C3-N4-H11 54°; C2-C3-C6-C7 -48°; C3-C6-C7-F8 -61°", "relative_energy_kcal_per_mol": 2.15}
{"conformer": "4", "shape": "C2-C3-N4-H11 -71°; C2-C3-C6-C7 60°; C3-C6-C7-F8 -66°", "relative_energy_kcal_per_mol": 2.34}
{"conformer": "5", "shape": "C2-C3-N4-H11 -59°; C2-C3-C6-C7 -47°; C3-C6-C7-F8 -58°", "relative_energy_kcal_per_mol": 4.46}

**N#CC(N)(C#N)CC(N)=O**

{"conformer": "1", "shape": "C2-C3-N4-H11 -61°; C2-C3-C7-C8 176°; C3-C7-C8-N9 -157°; C7-C8-N9-H15 7°; hydrogen bond N4-H···O10 2.08 Å", "relative_energy_kcal_per_mol": 0.00}
{"conformer": "2", "shape": "C2-C3-N4-H11 62°; C2-C3-C7-C8 -169°; C3-C7-C8-N9 -39°; C7-C8-N9-H15 176°; hydrogen bond N9-H···N4 2.12 Å", "relative_energy_kcal_per_mol": 2.26}
{"conformer": "3", "shape": "C2-C3-N4-H11 48°; C2-C3-C7-C8 175°; C3-C7-C8-N9 -127°; C7-C8-N9-H15 12°; hydrogen bond N4-H···O10 2.11 Å", "relative_energy_kcal_per_mol": 2.28}
{"conformer": "4", "shape": "C2-C3-N4-H11 60°; C2-C3-C7-C8 47°; C3-C7-C8-N9 64°; C7-C8-N9-H15 -3°", "relative_energy_kcal_per_mol": 3.57}
{"conformer": "5", "shape": "C2-C3-N4-H11 -172°; C2-C3-C7-C8 61°; C3-C7-C8-N9 180°; C7-C8-N9-H15 4°", "relative_energy_kcal_per_mol": 3.70}

**N#CC(N)(C#N)CCO**

{"conformer": "1", "shape": "C2-C3-N4-H10 67°; C2-C3-C7-C8 -48°; C3-C7-C8-O9 -60°; C7-C8-O9-H16 174°; hydrogen bond N4-H···O9 2.10 Å", "relative_energy_kcal_per_mol": 0.00}
{"conformer": "2", "shape": "C2-C3-N4-H10 175°; C2-C3-C7-C8 172°; C3-C7-C8-O9 62°; C7-C8-O9-H16 74°; hydrogen bond N4-H···O9 2.13 Å", "relative_energy_kcal_per_mol": 0.61}
{"conformer": "3", "shape": "C2-C3-N4-H10 -52°; C2-C3-C7-C8 -162°; C3-C7-C8-O9 -43°; C7-C8-O9-H16 -64°", "relative_energy_kcal_per_mol": 1.45}
{"conformer": "4", "shape": "C2-C3-N4-H10 -57°; C2-C3-C7-C8 59°; C3-C7-C8-O9 -178°; C7-C8-O9-H16 -179°", "relative_energy_kcal_per_mol": 2.27}
{"conformer": "5", "shape": "C2-C3-N4-H10 -180°; C2-C3-C7-C8 60°; C3-C7-C8-O9 178°; C7-C8-O9-H16 74°", "relative_energy_kcal_per_mol": 2.77}